A relaxed molecule, computed positions (Å). Atoms in the order of the SMILES, hydrogens last

atom	x (Å)	y (Å)	z (Å)
C1	-1.729	2.083	-0.344
C2	-1.102	1.143	-0.763
C3	-0.323	0.008	-1.256
C4	0.926	-0.274	-0.427
C5	0.660	-0.777	0.963
N6	-0.429	-0.885	1.600
O7	1.816	-1.158	1.551
H8	-2.282	2.911	0.023
H9	-0.021	0.210	-2.283
H10	-0.957	-0.880	-1.286
H11	1.538	0.625	-0.346
H12	1.539	-1.022	-0.932
H13	-1.211	-0.532	1.061
H14	1.576	-1.450	2.439

Bonds of each atom but hydrogen, with their lengths:
C1: C2 1.205, H8 1.061
C2: C1 1.205, C3 1.462
C3: C2 1.462, C4 1.525, H9 1.089, H10 1.092
C4: C3 1.525, C5 1.502, H11 1.091, H12 1.091
C5: C4 1.502, N6 1.266, O7 1.352
N6: C5 1.266, H13 1.013
O7: C5 1.352, H14 0.965

Double bond: C5=N6
Triple bond: C1#C2

SMILES: C#CCCC(=N)O